# Electron affinities of radicals (computed, gas phase, 298.15 K, ±2 kJ/mol)

| radical | anion | electron affinity (kJ/mol) |
| --- | --- | --- |
| [O]N1CCN(C(=O)O)CC1 | O=C(O)N1CCN([O-])CC1 | 93.5 |
| C=C[C](N)C(=O)OCSC | C=C[C-](N)C(=O)OCSC | 144.2 |
| C=CC([NH])C(=O)OCSC | C=CC([NH-])C(=O)OCSC | 158.9 |
| Cc1ccc(C2[CH]C(=O)C=CC2)cc1 | Cc1ccc(C2[CH-]C(=O)C=CC2)cc1 | 176.6 |
| [CH2]C(=O)NCC(=N)OCc1ccc(Cl)cc1 | [CH2-]C(=O)NCC(=N)OCc1ccc(Cl)cc1 | 189.5 |
| CC(=O)[N]CC(=N)OCc1ccc(Cl)cc1 | CC(=O)[N-]CC(=N)OCc1ccc(Cl)cc1 | 319.8 |
| [O]C(=O)N1CCN(O)CC1 | O=C([O-])N1CCN(O)CC1 | 335.0 |